Calculated vibrations (isolated molecules, harmonic):

**C[C@@H](C(=O)c1ncsn1)C(F)F, C6H6F2N2OS**

Harmonic vibrations (cm^-1): 31, 40, 78, 118, 149, 176, 220, 252, 286, 318, 416, 448, 510, 520, 579, 644, 661, 760, 793, 834, 862, 880, 904, 940, 1023, 1076, 1096, 1124, 1143, 1196, 1255, 1317, 1323, 1365, 1391, 1406, 1425, 1449, 1484, 1510, 1514, 1767, 3050, 3098, 3126, 3132, 3148, 3233
Zero-point energy: 3.352 eV
Entropy at 298.15 K (vibrations below 60 cm^-1 counted as 60): 445.5 J/(mol K)
Rotational constants (GHz): 1.807, 0.430, 0.403

**C[C@@H](C(=O)c1nnco1)C(F)(F)CCO, C8H10F2N2O3**

Harmonic vibrations (cm^-1): 38, 51, 69, 80, 117, 143, 171, 192, 203, 222, 252, 258, 267, 301, 319, 364, 408, 495, 510, 572, 605, 643, 666, 766, 779, 790, 873, 874, 946, 964, 975, 995, 1008, 1021, 1029, 1086, 1096, 1117, 1128, 1152, 1200, 1227, 1256, 1260, 1283, 1320, 1327, 1374, 1409, 1411, 1431, 1458, 1477, 1509, 1513, 1533, 1548, 1569, 1774, 3030, 3059, 3070, 3081, 3110, 3138, 3142, 3151, 3300, 3852
Zero-point energy: 5.105 eV
Entropy at 298.15 K (vibrations below 60 cm^-1 counted as 60): 505.0 J/(mol K)
Rotational constants (GHz): 1.077, 0.412, 0.374

**C[C@@H](C(=O)c1nsc(B(O)O)n1)[C@@H](O)Sc1nnon1, C7H8BN5O5S2**

Harmonic vibrations (cm^-1): 11, 18, 31, 45, 61, 72, 76, 108, 118, 134, 146, 198, 230, 235, 260, 274, 298, 305, 330, 339, 417, 430, 444, 489, 505, 526, 547, 575, 584, 638, 646, 652, 695, 698, 729, 738, 768, 772, 798, 862, 896, 920, 937, 1010, 1033, 1046, 1052, 1057, 1070, 1090, 1098, 1115, 1151, 1222, 1253, 1303, 1326, 1337, 1357, 1390, 1408, 1416, 1438, 1447, 1480, 1503, 1509, 1514, 1524, 1763, 3049, 3075, 3087, 3126, 3158, 3773, 3808, 3858
Zero-point energy: 4.984 eV
Entropy at 298.15 K (vibrations below 60 cm^-1 counted as 60): 608.6 J/(mol K)
Rotational constants (GHz): 0.635, 0.118, 0.109

**C[C@@H](C(=O)n1nnc(S(N)(=O)=O)n1)c1ccc(OCCl)cc1, C11H12ClN5O4S**

Harmonic vibrations (cm^-1): 22, 26, 40, 46, 54, 72, 81, 100, 107, 156, 167, 187, 202, 225, 238, 280, 293, 318, 330, 354, 360, 379, 421, 424, 443, 469, 483, 520, 538, 551, 557, 567, 643, 648, 656, 689, 704, 734, 756, 758, 784, 828, 833, 851, 906, 957, 966, 980, 1002, 1020, 1029, 1033, 1073, 1082, 1093, 1121, 1129, 1148, 1187, 1206, 1216, 1223, 1248, 1258, 1274, 1293, 1314, 1337, 1345, 1361, 1371, 1373, 1422, 1455, 1457, 1494, 1499, 1502, 1514, 1551, 1593, 1635, 1660, 1842, 3057, 3073, 3096, 3139, 3143, 3174, 3193, 3194, 3211, 3218, 3518, 3647
Zero-point energy: 6.678 eV
Entropy at 298.15 K (vibrations below 60 cm^-1 counted as 60): 623.8 J/(mol K)
Rotational constants (GHz): 0.274, 0.232, 0.145

**C[C@@H]([C@@H]([C@@H](Br)O[C@@H]1CCCCN1)P(C)C)n1nnnc1N, C12H24BrN6OP**

Harmonic vibrations (cm^-1): 21, 44, 47, 53, 66, 81, 88, 110, 113, 129, 156, 169, 188, 199, 213, 234, 236, 245, 251, 270, 281, 284, 306, 318, 340, 349, 380, 402, 417, 454, 492, 527, 535, 566, 640, 661, 684, 694, 717, 730, 756, 768, 775, 793, 830, 832, 839, 866, 880, 891, 894, 922, 948, 960, 966, 990, 1001, 1017, 1048, 1076, 1079, 1090, 1107, 1109, 1121, 1156, 1157, 1168, 1176, 1183, 1194, 1217, 1253, 1268, 1291, 1302, 1309, 1319, 1326, 1334, 1347, 1350, 1360, 1367, 1377, 1383, 1392, 1411, 1419, 1432, 1436, 1466, 1471, 1477, 1480, 1485, 1489, 1495, 1500, 1507, 1513, 1517, 1534, 1607, 1679, 2948, 2958, 3020, 3023, 3026, 3027, 3031, 3042, 3043, 3054, 3082, 3087, 3095, 3097, 3100, 3112, 3114, 3127, 3131, 3133, 3161, 3487, 3494, 3628
Zero-point energy: 10.316 eV
Entropy at 298.15 K (vibrations below 60 cm^-1 counted as 60): 661.1 J/(mol K)
Rotational constants (GHz): 0.276, 0.203, 0.187

**C[C@@H]([C@@H]([C@@H](Br)O[C@H]1CCCCN1)P(C)C)n1nnnc1N, C12H24BrN6OP**

Harmonic vibrations (cm^-1): 18, 23, 35, 47, 55, 66, 77, 98, 123, 135, 142, 184, 191, 208, 213, 233, 235, 246, 256, 266, 281, 283, 302, 318, 351, 362, 375, 394, 420, 472, 491, 530, 545, 548, 593, 604, 638, 689, 703, 725, 736, 752, 766, 798, 802, 834, 840, 862, 879, 890, 896, 920, 943, 958, 969, 993, 1010, 1028, 1051, 1074, 1087, 1094, 1096, 1107, 1122, 1144, 1159, 1167, 1172, 1178, 1212, 1236, 1246, 1259, 1288, 1296, 1304, 1322, 1328, 1339, 1342, 1352, 1358, 1367, 1375, 1383, 1391, 1404, 1416, 1428, 1438, 1466, 1470, 1477, 1481, 1486, 1492, 1497, 1500, 1503, 1506, 1515, 1531, 1601, 1672, 2908, 2940, 3022, 3023, 3025, 3033, 3045, 3053, 3055, 3070, 3089, 3094, 3095, 3098, 3110, 3112, 3115, 3122, 3142, 3147, 3173, 3518, 3542, 3664
Zero-point energy: 10.308 eV
Entropy at 298.15 K (vibrations below 60 cm^-1 counted as 60): 666.7 J/(mol K)
Rotational constants (GHz): 0.377, 0.146, 0.127